Calculated conformers (isolated molecules, atoms numbered as in the SMILES, hydrogens last, ±0.4 kJ/mol)

**CN(CC1CCCC1)[C@H]1NCC[C@H]1C[C@H]1CC[C@H]2CCCC[C@@H]21**

| conformer | shape | ΔE (kJ/mol) |
| --- | --- | --- |
| 1 | C1-N2-C3-C4 -102°; N2-C3-C4-C5 47°; C1-N2-C9-N10 -53°; C12-C13-C14-C15 -173°; C13-C14-C15-C16 65°; C17 on C18 equatorial; C15 on C23 equatorial | 0.00 |
| 2 | C1-N2-C3-C4 69°; N2-C3-C4-C5 176°; C1-N2-C9-N10 71°; C12-C13-C14-C15 -82°; C13-C14-C15-C16 67°; C17 on C18 equatorial; C15 on C23 equatorial | 12.53 |
| 3 | C1-N2-C3-C4 -80°; N2-C3-C4-C5 -179°; C1-N2-C9-N10 -176°; C12-C13-C14-C15 -92°; C13-C14-C15-C16 71°; C17 on C18 equatorial; C15 on C23 equatorial | 13.00 |
| 4 | C1-N2-C3-C4 -161°; N2-C3-C4-C5 -82°; C1-N2-C9-N10 -53°; C12-C13-C14-C15 -152°; C13-C14-C15-C16 -66°; C17 on C18 equatorial; C15 on C23 equatorial | 14.72 |
| 5 | C1-N2-C3-C4 -51°; N2-C3-C4-C5 -63°; C1-N2-C9-N10 157°; C12-C13-C14-C15 -68°; C13-C14-C15-C16 76°; C17 on C18 equatorial; C15 on C23 equatorial | 23.37 |

**CN(CC1CCCC1)[C@H]1NCC[C@H]1C[C@@H]1CC[C@H]2CCCC[C@@H]21**

| conformer | shape | ΔE (kJ/mol) |
| --- | --- | --- |
| 1 | C1-N2-C3-C4 -67°; N2-C3-C4-C5 -171°; C1-N2-C9-N10 -48°; C12-C13-C14-C15 -174°; C13-C14-C15-C16 -160°; C17 on C18 equatorial; C15 on C23 equatorial | 0.00 |
| 2 | C1-N2-C3-C4 84°; N2-C3-C4-C5 168°; C1-N2-C9-N10 -63°; C12-C13-C14-C15 -65°; C13-C14-C15-C16 -65°; C17 on C18 equatorial; C15 on C23 equatorial | 10.93 |
| 3 | C1-N2-C3-C4 72°; N2-C3-C4-C5 -89°; C1-N2-C9-N10 75°; C12-C13-C14-C15 -64°; C13-C14-C15-C16 -64°; C17 on C18 equatorial; C15 on C23 equatorial | 15.74 |
| 4 | C1-N2-C3-C4 -64°; N2-C3-C4-C5 -174°; C1-N2-C9-N10 58°; C12-C13-C14-C15 28°; C13-C14-C15-C16 -111°; C17 on C18 equatorial; C15 on C23 equatorial | 16.03 |
| 5 | C1-N2-C3-C4 146°; N2-C3-C4-C5 -65°; C1-N2-C9-N10 163°; C12-C13-C14-C15 -158°; C13-C14-C15-C16 -164°; C17 on C18 equatorial; C15 on C23 equatorial | 21.89 |

**CN(CC1CCCC1)[C@H]1NCC[C@@H]1C[C@H]1CC[C@H]2CCCC[C@H]21**

| conformer | shape | ΔE (kJ/mol) |
| --- | --- | --- |
| 1 | C1-N2-C3-C4 -82°; N2-C3-C4-C5 179°; C1-N2-C9-N10 50°; C12-C13-C14-C15 65°; C13-C14-C15-C16 65°; C17 on C18 axial; C15 on C23 equatorial | 0.00 |
| 2 | C1-N2-C3-C4 -67°; N2-C3-C4-C5 -173°; C1-N2-C9-N10 -56°; C12-C13-C14-C15 72°; C13-C14-C15-C16 64°; C17 on C18 axial; C15 on C23 equatorial | 1.32 |
| 3 | C1-N2-C3-C4 -67°; N2-C3-C4-C5 -173°; C1-N2-C9-N10 -54°; C12-C13-C14-C15 67°; C13-C14-C15-C16 63°; C17 on C18 axial; C15 on C23 equatorial | 6.22 |
| 4 | C1-N2-C3-C4 -159°; N2-C3-C4-C5 54°; C1-N2-C9-N10 168°; C12-C13-C14-C15 74°; C13-C14-C15-C16 65°; C17 on C18 axial; C15 on C23 equatorial | 11.13 |
| 5 | C1-N2-C3-C4 -102°; N2-C3-C4-C5 49°; C1-N2-C9-N10 -61°; C12-C13-C14-C15 155°; C13-C14-C15-C16 65°; C17 on C18 axial; C15 on C23 equatorial | 12.61 |

**CNC(=O)C[C@H]1CO1**

| conformer | shape | ΔE (kJ/mol) |
| --- | --- | --- |
| 1 | C1-N2-C3-O4 -2°; N2-C3-C5-C6 42°; C3-C5-C6-C7 -141°; hydrogen bond N2-H···O8 2.11 Å | 0.00 |
| 2 | C1-N2-C3-O4 1°; N2-C3-C5-C6 47°; C3-C5-C6-C7 -142°; hydrogen bond N2-H···O8 2.12 Å | 0.40 |
| 3 | C1-N2-C3-O4 -5°; N2-C3-C5-C6 -58°; C3-C5-C6-C7 -20°; hydrogen bond N2-H···O8 2.09 Å | 1.67 |
| 4 | C1-N2-C3-O4 1°; N2-C3-C5-C6 -137°; C3-C5-C6-C7 99° | 8.82 |
| 5 | C1-N2-C3-O4 -175°; N2-C3-C5-C6 -179°; C3-C5-C6-C7 96° | 18.28 |

**O=C(Nc1cccc2n[nH]cc12)NC1CCCCC1**

| conformer | shape | ΔE (kJ/mol) |
| --- | --- | --- |
| 1 | O1-C2-N3-C4 172°; C2-N3-C4-C5 -120°; O1-C2-N13-C14 -8°; C2-N13-C14-C15 -76°; N13 on C14 equatorial | 0.00 |
| 2 | O1-C2-N3-C4 171°; C2-N3-C4-C5 -118°; O1-C2-N13-C14 2°; C2-N13-C14-C15 78°; N13 on C14 equatorial | 0.80 |
| 3 | O1-C2-N3-C4 -177°; C2-N3-C4-C5 -48°; O1-C2-N13-C14 5°; C2-N13-C14-C15 -83°; N13 on C14 equatorial | 2.60 |
| 4 | O1-C2-N3-C4 -7°; C2-N3-C4-C5 -143°; O1-C2-N13-C14 -11°; C2-N13-C14-C15 -75°; N13 on C14 equatorial | 3.41 |
| 5 | O1-C2-N3-C4 1°; C2-N3-C4-C5 -11°; O1-C2-N13-C14 10°; C2-N13-C14-C15 -161°; N13 on C14 equatorial | 6.94 |

**COCC=C=CF**

| conformer | shape | ΔE (kJ/mol) |
| --- | --- | --- |
| 1 | C1-O2-C3-C4 -71°; O2-C3-C4-C5 125° | 0.00 |
| 2 | C1-O2-C3-C4 -177°; O2-C3-C4-C5 -130° | 1.74 |
| 3 | C1-O2-C3-C4 -76°; O2-C3-C4-C5 -124° | 6.52 |